Computed positions (bohr) and forces (hartree/bohr, ±0.00018), a distorted molecule. Atoms in the order of the SMILES, hydrogens last

## C#C/C=C/C(=O)O

Energy above the relaxed shape: 0.1366 hartree

atom x y z Fx Fy Fz
C1 -5.859 -0.023 1.171 -0.0168 0.0020 0.0084
C2 -3.919 -0.125 0.228 0.1623 -0.0030 -0.0682
C3 -1.284 -0.043 -0.735 -0.0982 -0.0015 -0.0728
C4 0.578 0.014 0.843 0.0862 0.0185 -0.2514
C5 3.344 0.108 -1.031 -0.0577 -0.0012 0.2847
O6 3.484 0.059 -3.101 0.0224 -0.0029 -0.1833
O7 5.265 0.050 0.904 0.0212 -0.0172 -0.0845
H8 -7.488 -0.005 1.885 -0.1201 0.0021 0.0532
H9 -1.326 0.009 -3.155 0.0166 -0.0004 0.0786
H10 0.635 -0.122 2.550 0.0075 -0.0124 0.1967
H11 6.746 -0.455 -0.259 -0.0235 0.0159 0.0386